Bonds broken and formed, calculated (gas phase, 298.15 K, bond dissociation enthalpies in kcal/mol, ±0.4 kcal/mol):

C[SiH2]CC#N + Br (hydrogen bromide) -> C[SiH2]CBr + C#N (hydrogen cyanide); broken C-C in C[SiH2]CC#N 120.7, Br-H in Br (hydrogen bromide) 87.2; formed C-Br in C[SiH2]CBr 68.3, C-H in C#N (hydrogen cyanide) 126.3; ΔH 207.9 - 194.6 = 13.3 kcal/mol